Tautomeric equilibria, calculated (isolated molecules, 298.15 K, ±0.018 eV):

tautomer A: tautomer B; ΔH (A to B) (eV); ΔG (A to B) (eV)
- C=CS(=O)(=O)CC=CO: C=CS(=O)(=O)CCC=O; -0.191; -0.242